**Calculated electron affinities of radicals (gas phase, 298.15 K, machine-learned potential, ±2 kJ/mol)**

| radical | anion | electron affinity (kJ/mol) |
| --- | --- | --- |
| CC(C)(C)C1=C[N]c2cc(F)ccc21 | CC(C)(C)c1c[n-]c2cc(F)ccc12 | 243.1 |
| O=C[CH]C(=O)C=CCC1CC1 | O=C[CH-]C(=O)C=CCC1CC1 | 281.3 |